**Bonds broken and formed, computed (isolated molecules, 298.15 K, bond dissociation enthalpies in kJ/mol, ±2 kJ/mol)**

COC(C)(CC(=O)O)OC + O -> COO + COC(C)CC(=O)O; broken O-C in COC(C)(CC(=O)O)OC 372.6, O-H in O 496.4; formed O-O in COO 184.3, C-H in COC(C)CC(=O)O 400.2; ΔH 869.0 - 584.5 = 284.5 kJ/mol